## Calculated conformers (isolated molecules, atoms numbered as in the SMILES, hydrogens last, from a machine-learned potential, ±0.1 kcal/mol)

### CC(C)(C)c1cccc(NCN)c1

conformer: shape | relative energy (kcal/mol)
- 1: C1-C2-C5-C6 -1°; C8-C9-N10-C11 158°; C9-N10-C11-N12 -60°; N10-C11-N12-H29 -62° | 0.00
- 2: C1-C2-C5-C6 178°; C8-C9-N10-C11 -23°; C9-N10-C11-N12 -62°; N10-C11-N12-H29 57° | 0.09
- 3: C1-C2-C5-C6 -2°; C8-C9-N10-C11 167°; C9-N10-C11-N12 86°; N10-C11-N12-H29 -61° | 0.84
- 4: C1-C2-C5-C6 180°; C8-C9-N10-C11 13°; C9-N10-C11-N12 -85°; N10-C11-N12-H29 62° | 0.87
- 5: C1-C2-C5-C6 -61°; C8-C9-N10-C11 -24°; C9-N10-C11-N12 -68°; N10-C11-N12-H29 66° | 1.27

### CC(C)(C)c1cccc(NCS(C)(=O)=O)c1

- 1: C1-C2-C5-C6 -120°; C8-C9-N10-C11 -50°; C9-N10-C11-S12 -78°; N10-C11-S12-C13 73° | 0.00
- 2: C1-C2-C5-C6 178°; C8-C9-N10-C11 -46°; C9-N10-C11-S12 -80°; N10-C11-S12-C13 71° | 0.05
- 3: C1-C2-C5-C6 -1°; C8-C9-N10-C11 140°; C9-N10-C11-S12 -78°; N10-C11-S12-C13 70° | 0.05
- 4: C1-C2-C5-C6 179°; C8-C9-N10-C11 16°; C9-N10-C11-S12 -180°; N10-C11-S12-C13 69° | 1.40

### CC(C)(C)c1cccc(NCS)c1

- 1: C1-C2-C5-C6 178°; C8-C9-N10-C11 -26°; C9-N10-C11-S12 -67°; N10-C11-S12-H29 62° | 0.00
- 2: C1-C2-C5-C6 -179°; C8-C9-N10-C11 156°; C9-N10-C11-S12 -66°; N10-C11-S12-H29 62° | 0.01
- 3: C1-C2-C5-C6 -179°; C8-C9-N10-C11 162°; C9-N10-C11-S12 -62°; N10-C11-S12-H29 -75° | 1.12
- 4: C1-C2-C5-C6 -61°; C8-C9-N10-C11 -20°; C9-N10-C11-S12 -63°; N10-C11-S12-H29 -76° | 1.21
- 5: C1-C2-C5-C6 179°; C8-C9-N10-C11 -18°; C9-N10-C11-S12 -172°; N10-C11-S12-H29 -66° | 1.80